Computed geometry (gas phase, Å, at the energy minimum)

O=C(COC(F)(F)F)c1ccco1, C7H5F3O3:

18
O=C(COC(F)(F)F)c1ccco1 C7H5F3O3
C -0.0559 -0.8299 -0.0655
F 3.4257 -2.2471 1.8599
C 0.5924 -0.3691 1.2332
C -1.7427 0.0553 -1.8061
C -2.4274 1.3004 -1.8970
F 3.2788 -0.1047 2.0239
H -1.7969 -0.7883 -2.4702
H -2.2668 3.0191 -0.4760
C -0.9759 0.1266 -0.6832
O 1.4652 -1.3594 1.7515
O 0.1537 -1.9160 -0.5526
O -1.1421 1.3375 -0.0700
H -0.1826 -0.2101 1.9804
F 2.9604 -1.0463 0.1281
C 2.7579 -1.1938 1.4387
C -2.0261 2.0319 -0.8244
H -3.1232 1.6133 -2.6542
H 1.1057 0.5806 1.0835

Rotational constants (GHz): 2.245, 0.383, 0.356

COC(=O)C[C@@](N)(C#N)B(O)O, C5H9BN2O4:

21
COC(=O)C[C@@](N)(C#N)B(O)O C5H9BN2O4
C -0.0199 -0.0174 -1.1839
O -1.7172 -1.1013 1.5450
B -1.0114 0.0610 1.5884
O 0.4593 -0.2214 -2.4096
N 1.1199 -0.9064 2.3540
N 1.6399 2.2707 1.2472
H -1.0144 1.9653 2.0118
H 0.5929 -1.7645 2.4526
C 0.5551 -0.1196 1.2533
H -0.2606 1.5207 -3.2790
C 0.7466 -0.7659 -0.1286
H 0.3397 -1.7779 -0.0869
H 0.2507 0.2006 -4.3698
H -1.2940 0.0943 -3.4777
O -0.9785 0.6754 -0.9376
H -2.6341 -0.9738 1.7977
C 1.1940 1.2030 1.2586
O -1.5856 1.1948 2.0455
H 1.7989 -0.8361 -0.4013
H 2.0856 -1.1499 2.1718
C -0.2673 0.4484 -3.4515

Rotational constants (GHz): 1.303, 0.679, 0.617

CS[C@@H]1CCCN(CNc2ncsn2)[C@@H]1S(N)(=O)=O, C9H17N5O2S3:

36
CS[C@@H]1CCCN(CNc2ncsn2)[C@@H]1S(N)(=O)=O C9H17N5O2S3
H 3.0511 0.9723 2.0272
H 0.4206 -0.3877 -1.5888
H -1.8061 0.6286 2.3990
C 0.5271 0.5669 0.2689
N -2.5871 -3.3063 0.5726
C -0.0718 1.6659 -1.9481
H 3.0160 -1.0747 -0.2243
C 3.0658 -0.9152 -1.3002
C -1.9150 -4.2793 0.0251
S 2.4938 0.7320 -1.7605
N -0.8742 0.4427 0.5140
H 2.4769 -1.6763 -1.8080
C 0.7609 0.5944 -1.2476
S -0.2331 -4.0071 0.0294
H 3.3177 1.6239 0.4794
H 0.0474 1.5478 -3.0251
S 1.2478 1.9862 1.1953
C -1.2841 -0.1077 1.7884
H -2.7509 1.2420 0.1948
H 1.0193 -0.3053 0.7037
H -1.9409 0.5982 -1.9755
H -0.4016 -0.4230 2.3370
N 2.8500 1.7156 1.3744
C -1.5420 1.5263 -1.5598
O 0.6869 1.8984 2.5094
O 1.1099 3.1801 0.4224
H -2.3751 -5.1639 -0.3866
C -1.6856 -2.3535 0.9874
H -2.1162 2.3536 -1.9776
H 4.1022 -0.9935 -1.6200
H -1.4963 2.4695 0.3890
C -1.7172 1.4882 -0.0500
H 0.2973 2.6530 -1.6752
N -0.3963 -2.5420 0.7739
N -2.1562 -1.2542 1.6398
H -3.1412 -1.0960 1.5161

Rotational constants (GHz): 0.437, 0.214, 0.189

NC[C@@H](CO)O[C@@]1(CCF)CCN1, C8H17FN2O2:

30
NC[C@@H](CO)O[C@@]1(CCF)CCN1 C8H17FN2O2
H 0.2291 3.5675 0.8326
H 1.0150 -4.0050 0.7028
H -0.9043 -1.8182 -1.5453
H -0.5118 -2.2226 1.1640
F 2.4130 -2.9019 -0.2151
H 0.9638 0.1688 -2.8209
O -0.2254 0.2620 0.8747
H 1.0895 -1.6893 1.6509
H -0.5120 1.6214 -0.6740
H -2.6631 0.1352 0.8759
C 0.2906 -0.6677 -0.0419
O 1.7809 2.4809 0.1242
H -3.7687 1.3217 0.7813
C 0.4702 -1.9311 0.7854
C 1.0642 -3.1204 0.0712
H -2.0911 2.9784 0.5812
H 2.3406 -0.6964 -0.5048
H -1.7845 2.0440 2.0486
C 0.6048 2.5438 0.8962
C -1.8435 1.9851 0.9551
C 0.9199 -0.6159 -2.0693
N 1.4958 -0.2024 -0.7623
C -0.4431 -0.8454 -1.3924
H 1.8395 1.5767 -0.2331
N -2.8483 1.0433 0.4704
H 1.3680 -1.5255 -2.4682
C -0.4811 1.5970 0.4170
H -1.1846 -0.0748 -1.5786
H 0.5687 -3.3334 -0.8755
H 0.8078 2.3240 1.9502

Rotational constants (GHz): 1.163, 0.521, 0.445

NC[C@@H](CO)O[C@]1(CCF)CCN1, C8H17FN2O2:

30
NC[C@@H](CO)O[C@]1(CCF)CCN1 C8H17FN2O2
H 0.3075 -0.5286 1.4803
H 0.5101 -3.4424 -1.0527
C -0.2830 -1.4869 -1.4850
C -0.6358 -0.1415 -0.8572
H -1.4702 1.0723 1.3566
C 0.2820 -2.5121 -0.5359
C -2.6807 0.3290 -1.0576
H 2.5951 -0.7536 0.6734
N -1.8114 -0.1700 0.0378
C 0.8069 0.3540 1.0680
O -1.0564 1.6506 2.0237
H 0.4648 -1.3037 -2.2600
C 2.3192 0.1729 1.1784
H -1.3597 0.5316 -2.8771
C 0.3361 1.5873 1.8254
H 3.0060 2.0972 1.1353
H 2.5845 0.0538 2.2296
H -1.1704 -1.8960 -1.9742
N 3.1297 1.2418 0.6111
H -3.3755 1.1046 -0.7462
H -3.2261 -0.4649 -1.5691
O 0.5122 0.4816 -0.3323
F -0.6533 -2.8140 0.4589
H 2.8145 1.4314 -0.3317
H 0.8131 1.5881 2.8095
H -2.0392 -1.0822 0.4105
C -1.4189 0.7691 -1.8187
H 1.1773 -2.1497 -0.0367
H -1.1626 1.8096 -1.6447
H 0.6846 2.4707 1.2804

Rotational constants (GHz): 0.916, 0.644, 0.517